# Bond dissociation enthalpies (computed, gas phase, 298.15 K, ±2 kJ/mol)

## CC#CC(=O)C=CCO

bond: radicals formed, bond dissociation enthalpy (kJ/mol)
C-H: CC#CC(=O)C=C[CH]O + hydrogen atom ([H]), 282
C-O: [CH2]C=CC(=O)C#CC + hydroxyl radical ([OH]), 320
C-H: [CH2]C#CC(=O)C=CCO + hydrogen atom ([H]), 378
C-C: CC#C[C]=O + [CH]=CCO, 403
C-C: [CH]=CC(=O)C#CC + [CH2]O, 413
O-H: CC#CC(=O)C=CC[O] + hydrogen atom ([H]), 442
C-H: CC#CC(=O)C=[C]CO + hydrogen atom ([H]), 450
C-H: CC#CC(=O)[C]=CCO + hydrogen atom ([H]), 464
C-C: [C]#CC + O=[C]C=CCO, 487
C-C: methyl radical ([CH3]) + [C]#CC(=O)C=CCO, 526

## CSCC(=O)CBr

C-Br: [CH2]C(=O)CSC + bromine atom ([Br]), 262
C-S: C[S] + [CH2]C(=O)CBr, 283
C-S: methyl radical ([CH3]) + O=C(C[S])CBr, 316
C-C: [CH2]SC + O=[C]CBr, 320
C-C: CSC[C]=O + [CH2]Br, 345
C-H: CS[CH]C(=O)CBr + hydrogen atom ([H]), 352
C-H: CSCC(=O)[CH]Br + hydrogen atom ([H]), 384
C-H: [CH2]SCC(=O)CBr + hydrogen atom ([H]), 397

## COCC1CCC(c2ccc(C#N)cc2)C1=O

C-C: [CH2]OC + N#Cc1ccc(C2CC[CH]C2=O)cc1, 333
C-H: COCC1CC[C](c2ccc(C#N)cc2)C1=O + hydrogen atom ([H]), 337
C-O: methyl radical ([CH3]) + N#Cc1ccc(C2CCC(C[O])C2=O)cc1, 356
C-O: methoxy radical (C[O]) + [CH2]C1CCC(c2ccc(C#N)cc2)C1=O, 366
C-H: COC[C]1CCC(c2ccc(C#N)cc2)C1=O + hydrogen atom ([H]), 379
C-C: COCC1CC[CH]C1=O + N#Cc1cc[c]cc1, 398
C-H: CO[CH]C1CCC(c2ccc(C#N)cc2)C1=O + hydrogen atom ([H]), 401
C-H: [CH2]OCC1CCC(c2ccc(C#N)cc2)C1=O + hydrogen atom ([H]), 406
C-H: COCC1[CH]CC(c2ccc(C#N)cc2)C1=O + hydrogen atom ([H]), 413
C-H: COCC1C[CH]C(c2ccc(C#N)cc2)C1=O + hydrogen atom ([H]), 415
C-H: COCC1CCC(c2[c]cc(C#N)cc2)C1=O + hydrogen atom ([H]), 472
C-H: COCC1CCC(c2c[c]c(C#N)cc2)C1=O + hydrogen atom ([H]), 478
C-C: COCC1CCC(c2cc[c]cc2)C1=O + [C]#N, 563